Bond lengths and angles, calculated (gas phase, atoms numbered as in the SMILES, hydrogens last)

**CC(=O)Oc1ccc(Oc2ccccc2)[nH]1**

bond: length (Å)
C1-C2: 1.496
C2=O3: 1.204
C2-O4: 1.351
O4-C5: 1.374
C5:C6: 1.366
C6:C7: 1.429
C7:C8: 1.365
C8-O9: 1.359
O9-C10: 1.382
C10:C11: 1.390
C11:C12: 1.387
C12:C13: 1.393
C13:C14: 1.388
C14:C15: 1.393
C8:N16: 1.371
N16:C5: 1.367
C15:C10: 1.388
C1-H17: 1.088
C1-H18: 1.087
C1-H19: 1.084
C6-H20: 1.075
C7-H21: 1.075
C11-H22: 1.080
C12-H23: 1.081
C13-H24: 1.080
C14-H25: 1.081
C15-H26: 1.081
N16-H27: 1.005

angle: value (degrees)
C1-C2-O3: 125.4
C1-C2-O4: 110.2
O3-C2-O4: 124.4
C2-O4-C5: 121.9
O4-C5-C6: 125.4
O4-C5-N16: 124.8
C6-C5-N16: 109.8
C5-C6-C7: 106.4
C6-C7-C8: 106.8
C7-C8-O9: 130.9
C7-C8-N16: 109.4
O9-C8-N16: 119.7
C8-O9-C10: 116.9
O9-C10-C11: 115.7

**CC(=O)Oc1ccc(S(C)(=O)=O)[nH]1**

bond: length (Å)
C1-C2: 1.495
C2=O3: 1.201
C2-O4: 1.360
O4-C5: 1.367
C5:C6: 1.376
C6:C7: 1.414
C7:C8: 1.376
C8-S9: 1.730
S9-C10: 1.767
S9=O11: 1.435
S9=O12: 1.430
C8:N13: 1.375
N13:C5: 1.355
C1-H14: 1.088
C1-H15: 1.083
C1-H16: 1.088
C6-H17: 1.075
C7-H18: 1.076
C10-H19: 1.086
C10-H20: 1.088
C10-H21: 1.086
N13-H22: 1.007

angle: value (degrees)
C1-C2-O3: 126.2
C1-C2-O4: 109.8
O3-C2-O4: 124.0
C2-O4-C5: 121.8
O4-C5-C6: 124.6
O4-C5-N13: 125.4
C6-C5-N13: 110.0
C5-C6-C7: 106.2
C6-C7-C8: 107.1
C7-C8-S9: 130.9
C7-C8-N13: 108.8
S9-C8-N13: 120.2
C8-S9-C10: 104.7
C8-S9-O11: 106.5

**CC(=O)c1ccc(C(C)=O)[nH]1**

bond: length (Å)
C1-C2: 1.503
C2=O3: 1.218
C2-C4: 1.467
C4:C5: 1.390
C5:C6: 1.407
C6:C7: 1.390
C7-C8: 1.467
C8-C9: 1.503
C8=O10: 1.218
C7:N11: 1.358
N11:C4: 1.358
C1-H12: 1.085
C1-H13: 1.090
C1-H14: 1.090
C5-H15: 1.076
C6-H16: 1.076
C9-H17: 1.085
C9-H18: 1.090
C9-H19: 1.090
N11-H20: 1.008

angle: value (degrees)
C1-C2-O3: 122.6
C1-C2-C4: 117.5
O3-C2-C4: 119.9
C2-C4-C5: 132.2
C2-C4-N11: 119.9
C5-C4-N11: 107.9
C4-C5-C6: 107.1
C5-C6-C7: 107.1
C6-C7-C8: 132.2
C6-C7-N11: 107.9
C8-C7-N11: 119.9
C7-C8-C9: 117.5
C7-C8-O10: 119.9
C9-C8-O10: 122.6

**CC(=O)c1ccc(C(C)C)[nH]1**

bond: length (Å)
C1-C2: 1.505
C2=O3: 1.223
C2-C4: 1.455
C4:C5: 1.383
C5:C6: 1.413
C6:C7: 1.386
C7-C8: 1.497
C8-C9: 1.530
C8-C10: 1.522
C7:N11: 1.360
N11:C4: 1.370
C1-H12: 1.090
C1-H13: 1.085
C1-H14: 1.089
C5-H15: 1.076
C6-H16: 1.076
C8-H17: 1.095
C9-H18: 1.090
C9-H19: 1.089
C9-H20: 1.090
C10-H21: 1.089
C10-H22: 1.091
C10-H23: 1.089
N11-H24: 1.006

angle: value (degrees)
C1-C2-O3: 122.0
C1-C2-C4: 117.8
O3-C2-C4: 120.2
C2-C4-C5: 133.3
C2-C4-N11: 119.4
C5-C4-N11: 107.3
C4-C5-C6: 107.2
C5-C6-C7: 107.7
C6-C7-C8: 131.1
C6-C7-N11: 107.2
C8-C7-N11: 121.6
C7-C8-C9: 111.0
C7-C8-C10: 111.1
C9-C8-C10: 110.6

**CC(=O)c1ccc[nH]1**

bond: length (Å)
C1-C2: 1.504
C2=O3: 1.221
C2-C4: 1.458
C4:C5: 1.384
C5:C6: 1.412
C6:C7: 1.381
C7:N8: 1.356
N8:C4: 1.368
C1-H9: 1.089
C1-H10: 1.089
C1-H11: 1.085
C5-H12: 1.076
C6-H13: 1.075
C7-H14: 1.075
N8-H15: 1.005

angle: value (degrees)
C1-C2-O3: 122.2
C1-C2-C4: 117.7
O3-C2-C4: 120.1
C2-C4-C5: 133.1
C2-C4-N8: 119.3
C5-C4-N8: 107.5
C4-C5-C6: 107.3
C5-C6-C7: 107.1
C6-C7-N8: 108.1
C7-N8-C4: 109.9